Computed positions (Å), relaxed molecules. Atoms in the order of the SMILES, hydrogens last

Positions:
C1 -2.791 0.312 0.489
C2 -1.771 0.328 -0.154
C3 -0.511 0.348 -0.895
C4 0.673 0.280 0.055
C5 1.236 1.589 0.515
Cl6 1.925 2.496 -0.869
N7 1.200 -0.779 0.517
C8 0.638 -2.064 0.126
H9 -3.694 0.298 1.047
H10 -0.482 -0.488 -1.594
H11 -0.446 1.263 -1.482
H12 0.463 2.223 0.942
H13 2.033 1.416 1.227
H14 0.985 -2.329 -0.874
H15 -0.454 -2.070 0.132
H16 0.996 -2.823 0.815

Bonds of each atom but hydrogen, with their lengths:
C1: C2 1.206, H9 1.062
C2: C1 1.206, C3 1.462
C3: C2 1.462, C4 1.520, H10 1.090, H11 1.089
C4: C3 1.520, C5 1.497, N7 1.270
C5: C4 1.497, Cl6 1.792, H12 1.087, H13 1.083
Cl6: C5 1.792
N7: C4 1.270, C8 1.456
C8: N7 1.456, H14 1.091, H15 1.092, H16 1.086

Double bond: C4=N7
Triple bond: C1#C2

SMILES: C#CC/C(CCl)=N\C

---

Positions:
C1 3.569 0.891 -0.581
S2 2.878 2.252 -1.539
C3 1.137 1.746 -1.521
C4 0.933 0.433 -2.216
O5 1.562 0.304 -3.418
C6 0.218 -0.602 -1.748
C7 -0.573 -0.630 -0.511
C8 -0.542 -1.775 0.292
C9 -1.274 -1.848 1.469
C10 -2.072 -0.783 1.887
C11 -2.843 -0.852 3.174
C12 -2.126 0.348 1.076
C13 -1.397 0.423 -0.105
H14 3.413 -0.058 -1.087
H15 4.635 1.080 -0.483
H16 3.117 0.863 0.407
H17 0.784 1.700 -0.494
H18 0.608 2.547 -2.039
H19 2.271 0.962 -3.441
H20 0.246 -1.510 -2.339
H21 0.068 -2.615 -0.014
H22 -1.228 -2.746 2.071
H23 -2.264 -0.434 4.000
H24 -3.088 -1.881 3.430
H25 -3.773 -0.288 3.105
H26 -2.762 1.177 1.362
H27 -1.496 1.297 -0.736

Bonds of each atom but hydrogen, with their lengths:
C1: S2 1.802, H14 1.087, H15 1.087, H16 1.087
S2: C1 1.802, C3 1.813
C3: S2 1.813, C4 1.500, H17 1.087, H18 1.091
C4: C3 1.500, O5 1.363, C6 1.342
O5: C4 1.363, H19 0.968
C6: C4 1.342, C7 1.469, H20 1.084
C7: C6 1.469, C8 1.399, C13 1.397
C8: C7 1.399, C9 1.388, H21 1.082
C9: C8 1.388, C10 1.395, H22 1.082
C10: C9 1.395, C11 1.502, C12 1.393
C11: C10 1.502, H23 1.092, H24 1.088, H25 1.090
C12: C10 1.393, C13 1.390, H26 1.083
C13: C7 1.397, C12 1.390, H27 1.083

Double bond: C4=C6
Aromatic bonds: C7:C8, C7:C13, C8:C9, C9:C10, C10:C12, C12:C13

SMILES: CSC/C(O)=C\c1ccc(C)cc1

---

Positions:
C1 2.547 -0.423 0.744
C2 2.051 -1.567 -0.101
O3 2.796 -2.312 -0.706
N4 0.682 -1.686 -0.164
C5 0.061 -2.662 -0.927
C6 -1.266 -2.822 -1.051
C7 -2.316 -2.015 -0.420
C8 -2.438 -0.679 -0.426
C9 -1.546 0.287 -1.141
C10 -0.752 1.217 -0.245
C11 0.169 2.094 -0.823
C12 0.925 2.955 -0.040
C13 0.774 2.955 1.345
C14 -0.138 2.090 1.932
C15 -0.896 1.226 1.141
H16 2.797 0.408 0.085
H17 3.450 -0.735 1.258
H18 1.805 -0.074 1.459
H19 0.121 -1.041 0.364
H20 0.760 -3.329 -1.409
H21 -1.591 -3.685 -1.616
H22 -3.102 -2.579 0.070
H23 -3.289 -0.252 0.094
H24 -2.166 0.904 -1.797
H25 -0.858 -0.257 -1.789
H26 0.294 2.096 -1.899
H27 1.634 3.624 -0.508
H28 1.363 3.624 1.957
H29 -0.266 2.082 3.005
H30 -1.602 0.555 1.613

Bonds of each atom but hydrogen, with their lengths:
C1: C2 1.506, H16 1.090, H17 1.085, H18 1.088
C2: C1 1.506, O3 1.215, N4 1.376
O3: C2 1.215
N4: C2 1.376, C5 1.386, H19 1.005
C5: N4 1.386, C6 1.342, H20 1.080
C6: C5 1.342, C7 1.467, H21 1.081
C7: C6 1.467, C8 1.342, H22 1.084
C8: C7 1.342, C9 1.497, H23 1.085
C9: C8 1.497, C10 1.516, H24 1.093, H25 1.090
C10: C9 1.516, C11 1.397, C15 1.393
C11: C10 1.397, C12 1.388, H26 1.083
C12: C11 1.388, C13 1.393, H27 1.081
C13: C12 1.393, C14 1.387, H28 1.081
C14: C13 1.387, C15 1.395, H29 1.081
C15: C10 1.393, C14 1.395, H30 1.082

Double bonds: C2=O3, C5=C6, C7=C8
Aromatic bonds: C10:C11, C10:C15, C11:C12, C12:C13, C13:C14, C14:C15

SMILES: CC(=O)N/C=C\C=C/Cc1ccccc1

---

Positions:
N1 -1.162 1.450 1.581
C2 -0.628 0.811 0.771
C3 0.001 0.081 -0.260
O4 0.588 -1.016 0.083
O5 1.179 -1.704 -0.878
H6 0.022 0.380 -1.296

Bonds of each atom but hydrogen, with their lengths:
N1: C2 1.162
C2: N1 1.162, C3 1.411
C3: C2 1.411, O4 1.291, H6 1.078
O4: C3 1.291, O5 1.321
O5: O4 1.321

Double bond: C3=O4
Triple bond: N1#C2

SMILES: N#C/C=[O+]/[O-]

---

Positions:
N1 -1.364 -0.496 0.593
C2 -0.355 0.143 0.164
C3 0.992 -0.467 -0.140
N4 0.924 -1.921 -0.136
C5 -0.498 1.624 -0.057
O6 -1.758 2.091 0.330
H7 -1.123 -1.481 0.703
H8 1.363 -0.038 -1.077
H9 1.685 -0.149 0.641
H10 0.571 -2.265 -1.019
H11 1.839 -2.323 -0.003
H12 0.287 2.144 0.504
H13 -0.322 1.834 -1.118
H14 -2.242 1.302 0.613

Bonds of each atom but hydrogen, with their lengths:
N1: C2 1.269, H7 1.020
C2: N1 1.269, C3 1.510, C5 1.504
C3: C2 1.510, N4 1.456, H8 1.095, H9 1.091
N4: C3 1.456, H10 1.011, H11 1.008
C5: C2 1.504, O6 1.398, H12 1.096, H13 1.096
O6: C5 1.398, H14 0.968

Double bond: N1=C2

SMILES: N=C(CN)CO

---

Positions:
C1 1.947 -2.158 -2.658
C2 1.529 -0.898 -2.543
C3 2.356 0.215 -1.979
C4 1.850 0.764 -0.651
O5 1.955 1.944 -0.361
N6 1.324 -0.164 0.186
C7 0.772 0.192 1.480
C8 -0.727 0.349 1.454
C9 -1.309 1.348 0.671
C10 -2.689 1.490 0.631
C11 -3.504 0.639 1.375
C12 -2.931 -0.355 2.157
C13 -1.546 -0.498 2.194
H14 2.946 -2.445 -2.357
H15 1.309 -2.928 -3.068
H16 0.523 -0.641 -2.857
H17 2.391 1.064 -2.659
H18 3.382 -0.124 -1.821
H19 1.164 -1.087 -0.178
H20 1.052 -0.574 2.203
H21 1.248 1.127 1.769
H22 -0.672 2.014 0.103
H23 -3.134 2.268 0.026
H24 -4.578 0.753 1.343
H25 -3.558 -1.018 2.738
H26 -1.100 -1.273 2.805

Bonds of each atom but hydrogen, with their lengths:
C1: C2 1.332, H14 1.082, H15 1.081
C2: C1 1.332, C3 1.497, H16 1.085
C3: C2 1.497, C4 1.523, H17 1.088, H18 1.092
C4: C3 1.523, O5 1.220, N6 1.356
O5: C4 1.220
N6: C4 1.356, C7 1.451, H19 1.005
C7: N6 1.451, C8 1.507, H20 1.090, H21 1.088
C8: C7 1.507, C9 1.396, C13 1.391
C9: C8 1.396, C10 1.388, H22 1.083
C10: C9 1.388, C11 1.394, H23 1.081
C11: C10 1.394, C12 1.388, H24 1.081
C12: C11 1.388, C13 1.393, H25 1.082
C13: C8 1.391, C12 1.393, H26 1.083

Double bonds: C1=C2, C4=O5
Aromatic bonds: C8:C9, C8:C13, C9:C10, C10:C11, C11:C12, C12:C13

SMILES: C=CCC(=O)NCc1ccccc1